# Conformers of CCc1cccc(/C=C/c2ccccc2)c1 (computed, isolated molecules, atoms numbered as in the SMILES, hydrogens last, ±0.1 kcal/mol)

conformer  shape                                                     energy above the lowest (kcal/mol)
1          C1-C2-C3-C4 85°; C6-C7-C8-C9 179°; C8-C9-C10-C11 -1°      0.00
2          C1-C2-C3-C4 88°; C6-C7-C8-C9 -2°; C8-C9-C10-C11 1°        0.03
3          C1-C2-C3-C4 107°; C6-C7-C8-C9 -170°; C8-C9-C10-C11 -178°  0.17
4          C1-C2-C3-C4 -175°; C6-C7-C8-C9 3°; C8-C9-C10-C11 0°       0.87
5          C1-C2-C3-C4 35°; C6-C7-C8-C9 179°; C8-C9-C10-C11 178°     0.90